**Proton affinities (computed, isolated molecules, 298.15 K, from a machine-learned potential, ±0.5 kcal/mol)**

CSc1nc2ccc(C)cc2[nH]1

ion formed	atom	proton affinity (kcal/mol)
CSc1[nH]c2cc(C)ccc2[nH+]1	N	231.1
C[SH+]c1nc2ccc(C)cc2[nH]1	S	194.3

C#CCNS(=O)(=O)CBr

ion formed	atom	proton affinity (kcal/mol)
C#CCNS(=O)(=[OH+])CBr	O	188.4

CN=CC(C)(C)C

ion formed	atom	proton affinity (kcal/mol)
C[NH+]=CC(C)(C)C	N	227.5